**Calculated geometry of ONc1nsc(Oc2nnn[nH]2)n1, C3H3N7O2S (gas phase, Å, at the energy minimum)**

16
C3H3N7O2S
O 0.1881 2.5071 1.6870
N 0.0598 2.8559 0.3206
C -0.5360 1.8404 -0.4159
N -1.3928 2.1335 -1.3589
S -1.7680 0.7289 -2.1517
C -0.7537 -0.1744 -1.1082
O -0.6539 -1.5018 -1.2634
C 0.0970 -2.2353 -0.4125
N 0.2318 -3.5242 -0.5475
N 1.0329 -3.8929 0.4900
N 1.3648 -2.8804 1.2150
N 0.7751 -1.8049 0.6557
N -0.1384 0.5442 -0.2173
H 1.1343 2.5698 1.8399
H -0.5030 3.6953 0.2681
H 0.8621 -0.8611 0.9992

Rotational constants (GHz): 1.302, 0.472, 0.349